Computed heats of reaction (isolated molecules, 298.15 K, machine-learned potential, ±4 kJ/mol)

| reaction | type | heat of reaction (kJ/mol) | Gibbs energy of reaction (kJ/mol) |
| --- | --- | --- | --- |
| COC(=O)CC(=O)Nc1cccc(S)c1 + O[N+](=O)[O-] ⇌ COC(=O)CC(=O)Nc1ccc([N+](=O)[O-])c(S)c1 + O | nitration of the aromatic ring with nitric acid | -116 | -108 |
| COC(=O)CC(=O)Nc1cccc(S)c1 + O ⇌ CO + O=C(O)CC(=O)Nc1cccc(S)c1 | hydrolysis of the C(=O)-O bond | 23 | 16 |
| COC(=O)CC(=O)Nc1cccc(S)c1 + C ⇌ CC(=O)Nc1cccc(S)c1 + COC(C)=O | exchange of groups with methane | 13 | -4 |
| COC(=O)CC(=O)Nc1cccc(S)c1 + O[N+](=O)[O-] ⇌ COC(=O)CC(=O)Nc1cc(S)ccc1[N+](=O)[O-] + O | nitration of the aromatic ring with nitric acid | -119 | -111 |
| COC(=O)CC(=O)Nc1cccc(S)c1 + ClCl ⇌ COC(=O)C(Cl)C(=O)Nc1cccc(S)c1 + Cl | chlorination of a saturated carbon | -93 | -90 |
| COC(=O)CC(=O)Nc1cccc(S)c1 + ClCl ⇌ COC(=O)CC(=O)Nc1cc(S)cc(Cl)c1 + Cl | chlorination of the aromatic ring | -120 | -119 |
| COC(=O)CC(=O)Nc1cccc(S)c1 + ClCl ⇌ O=C(CC(=O)OCCl)Nc1cccc(S)c1 + Cl | chlorination of a saturated carbon | -114 | -110 |
| COC(=O)CC(=O)Nc1cccc(S)c1 + C ⇌ CCC(=O)Nc1cccc(S)c1 + COC=O | exchange of groups with methane | 42 | 29 |